Dissociation curves (computed, isolated molecules, molecules kept rigid in the shapes that they have in contact, zero with the same shapes far apart, ±0.1 kcal/mol)

CC(=O)CCBr and Br (hydrogen bromide), O···Br

| distance (Å) | interaction energy (kcal/mol) |
| --- | --- |
| 2.87 | -3.0 |
| 3.07 | -6.1 |
| 3.27 | -6.8 |
| 3.47 | -6.4 |
| 3.67 | -5.6 |
| 3.97 | -4.2 |
| 4.27 | -3.1 |
| 4.77 | -1.8 |
| 5.27 | -1.0 |
| 6.27 | -0.4 |
| 7.27 | -0.1 |
| 9.27 | 0.0 |

CS/C=C/CCl and C#C (acetylene), S···C

| distance (Å) | interaction energy (kcal/mol) |
| --- | --- |
| 3.22 | -1.4 |
| 3.42 | -2.7 |
| 3.62 | -3.0 |
| 3.82 | -2.8 |
| 4.02 | -2.5 |
| 4.32 | -1.9 |
| 4.62 | -1.4 |
| 5.12 | -0.8 |
| 5.62 | -0.5 |
| 6.62 | -0.2 |
| 7.62 | -0.1 |
| 9.62 | 0.0 |

c1ccsc1 (thiophene) and C1CCOC1 (tetrahydrofuran), S···O

| distance (Å) | interaction energy (kcal/mol) |
| --- | --- |
| 2.77 | -2.5 |
| 2.97 | -4.0 |
| 3.17 | -4.4 |
| 3.37 | -4.2 |
| 3.57 | -3.7 |
| 3.87 | -2.9 |
| 4.17 | -2.2 |
| 4.67 | -1.4 |
| 5.17 | -0.9 |
| 6.17 | -0.4 |
| 7.17 | -0.2 |
| 9.17 | -0.1 |

CCS(C)(=O)=O and CCl (chloromethane), S···Cl

| distance (Å) | interaction energy (kcal/mol) |
| --- | --- |
| 3.72 | -2.8 |
| 3.92 | -5.1 |
| 4.12 | -5.6 |
| 4.32 | -5.3 |
| 4.52 | -4.7 |
| 4.82 | -3.7 |
| 5.12 | -2.8 |
| 5.62 | -1.8 |
| 6.12 | -1.2 |
| 7.12 | -0.6 |
| 8.12 | -0.3 |
| 10.12 | -0.1 |